## Conformers, calculated (gas phase, atoms numbered as in the SMILES, hydrogens last, from a machine-learned potential, ±0.4 kJ/mol)

### C=C[C@@H](CCl)OC/C=C/C(F)(F)F

conformer,shape,energy above the lowest (kJ/mol)
1,C1-C2-C3-C4 117°; C2-C3-C4-Cl5 -174°; C2-C3-O6-C7 72°; C3-O6-C7-C8 178°; O6-C7-C8-C9 -2°,0.00
2,C1-C2-C3-C4 121°; C2-C3-C4-Cl5 -66°; C2-C3-O6-C7 68°; C3-O6-C7-C8 179°; O6-C7-C8-C9 0°,0.12
3,C1-C2-C3-C4 121°; C2-C3-C4-Cl5 -66°; C2-C3-O6-C7 64°; C3-O6-C7-C8 66°; O6-C7-C8-C9 -125°,2.51
4,C1-C2-C3-C4 120°; C2-C3-C4-Cl5 -172°; C2-C3-O6-C7 78°; C3-O6-C7-C8 -172°; O6-C7-C8-C9 -127°,6.00

### C=C[C@@H](CCl)OC/C=C\C(F)(F)F

conformer,shape,energy above the lowest (kJ/mol)
1,C1-C2-C3-C4 119°; C2-C3-C4-Cl5 -174°; C2-C3-O6-C7 74°; C3-O6-C7-C8 176°; O6-C7-C8-C9 158°,0.00
2,C1-C2-C3-C4 124°; C2-C3-C4-Cl5 -66°; C2-C3-O6-C7 71°; C3-O6-C7-C8 -179°; O6-C7-C8-C9 -148°,0.38
3,C1-C2-C3-C4 -105°; C2-C3-C4-Cl5 -169°; C2-C3-O6-C7 83°; C3-O6-C7-C8 178°; O6-C7-C8-C9 -161°,1.82
4,C1-C2-C3-C4 117°; C2-C3-C4-Cl5 59°; C2-C3-O6-C7 68°; C3-O6-C7-C8 -180°; O6-C7-C8-C9 -173°,2.12
5,C1-C2-C3-C4 123°; C2-C3-C4-Cl5 -65°; C2-C3-O6-C7 66°; C3-O6-C7-C8 -93°; O6-C7-C8-C9 152°,4.50

### C=C[C@@H](CCl)OC/C=C\C=O

conformer,shape,energy above the lowest (kJ/mol)
1,C1-C2-C3-C4 120°; C2-C3-C4-Cl5 -173°; C2-C3-O6-C7 76°; C3-O6-C7-C8 179°; O6-C7-C8-C9 180°,0.00
2,C1-C2-C3-C4 -105°; C2-C3-C4-Cl5 -169°; C2-C3-O6-C7 81°; C3-O6-C7-C8 -178°; O6-C7-C8-C9 174°,0.73
3,C1-C2-C3-C4 122°; C2-C3-C4-Cl5 -66°; C2-C3-O6-C7 69°; C3-O6-C7-C8 175°; O6-C7-C8-C9 136°,4.08
4,C1-C2-C3-C4 118°; C2-C3-C4-Cl5 -176°; C2-C3-O6-C7 74°; C3-O6-C7-C8 178°; O6-C7-C8-C9 -6°,4.25
5,C1-C2-C3-C4 121°; C2-C3-C4-Cl5 -66°; C2-C3-O6-C7 71°; C3-O6-C7-C8 -177°; O6-C7-C8-C9 -137°,4.42

### C=C[C@@H](CCl)OC/C=C/CC#N

conformer,shape,energy above the lowest (kJ/mol)
1,C1-C2-C3-C4 117°; C2-C3-C4-Cl5 -174°; C2-C3-O6-C7 72°; C3-O6-C7-C8 173°; O6-C7-C8-C9 -4°,0.00
2,C1-C2-C3-C4 114°; C2-C3-C4-Cl5 -175°; C2-C3-O6-C7 111°; C3-O6-C7-C8 -66°; O6-C7-C8-C9 118°,5.00
3,C1-C2-C3-C4 112°; C2-C3-C4-Cl5 -71°; C2-C3-O6-C7 148°; C3-O6-C7-C8 -82°; O6-C7-C8-C9 -5°,5.46
4,C1-C2-C3-C4 116°; C2-C3-C4-Cl5 58°; C2-C3-O6-C7 67°; C3-O6-C7-C8 178°; O6-C7-C8-C9 1°,6.72

### C=C[C@@H](CCl)OC/C=C\CC#N

conformer,shape,energy above the lowest (kJ/mol)
1,C1-C2-C3-C4 116°; C2-C3-C4-Cl5 -178°; C2-C3-O6-C7 69°; C3-O6-C7-C8 -164°; O6-C7-C8-C9 5°,0.00
2,C1-C2-C3-C4 119°; C2-C3-C4-Cl5 -173°; C2-C3-O6-C7 72°; C3-O6-C7-C8 67°; O6-C7-C8-C9 57°,1.92
3,C1-C2-C3-C4 119°; C2-C3-C4-Cl5 -68°; C2-C3-O6-C7 66°; C3-O6-C7-C8 -164°; O6-C7-C8-C9 11°,3.74
4,C1-C2-C3-C4 -108°; C2-C3-C4-Cl5 67°; C2-C3-O6-C7 82°; C3-O6-C7-C8 171°; O6-C7-C8-C9 -36°,4.04
5,C1-C2-C3-C4 125°; C2-C3-C4-Cl5 -64°; C2-C3-O6-C7 72°; C3-O6-C7-C8 177°; O6-C7-C8-C9 122°,7.38

### C=C[C@@H](CCl)OC/C=C/F

conformer,shape,energy above the lowest (kJ/mol)
1,C1-C2-C3-C4 119°; C2-C3-C4-Cl5 -172°; C2-C3-O6-C7 74°; C3-O6-C7-C8 69°; O6-C7-C8-C9 -122°,0.00
2,C1-C2-C3-C4 123°; C2-C3-C4-Cl5 -65°; C2-C3-O6-C7 71°; C3-O6-C7-C8 177°; O6-C7-C8-C9 118°,2.14
3,C1-C2-C3-C4 121°; C2-C3-C4-Cl5 -66°; C2-C3-O6-C7 72°; C3-O6-C7-C8 -176°; O6-C7-C8-C9 -116°,2.58
4,C1-C2-C3-C4 118°; C2-C3-C4-Cl5 -172°; C2-C3-O6-C7 76°; C3-O6-C7-C8 177°; O6-C7-C8-C9 119°,2.69
5,C1-C2-C3-C4 -109°; C2-C3-C4-Cl5 -169°; C2-C3-O6-C7 84°; C3-O6-C7-C8 -171°; O6-C7-C8-C9 0°,2.98